Calculated proton affinities of COc1ccc(COC(C)=N)cc1 (gas phase, 298.15 K, machine-learned potential, ±0.6 kcal/mol)

ion formed: atom, proton affinity (kcal/mol)
COc1ccc(COC(C)=[NH2+])cc1: N, 233.8
COc1ccc(C[OH+]C(C)=N)cc1: O, 196.6
C[OH+]c1ccc(COC(C)=N)cc1: O, 192.6